## Enthalpies of isomers of C14H16O2 (calculated, isolated molecules, 298.15 K, ±1.1 kJ/mol)

isomer                              relative enthalpy (kJ/mol)
O=C[C@@H]1C[C@@H](Cc2ccccc2)CCC1=O  0.0
O=C[C@@H]1C[C@H](Cc2ccccc2)CCC1=O   0.6